Bond dissociation enthalpies, computed (isolated molecules, 298.15 K, some bonds left out, ±2 kJ/mol)

ClCC1C=COC=C1

bond: radicals formed; bond dissociation enthalpy (kJ/mol)
C-Cl: [Cl] + [CH2]C1C=COC=C1; 359.3
C-C: [CH2]Cl + [CH]1C=COC=C1; 265.3
C-H: Cl[CH]C1C=COC=C1 + [H]; 410.5
C-H: ClC[C]1C=COC=C1 + [H]; 308.7
C-H: ClCC1[C]=COC=C1 + [H]; 474.8
C-H: ClCC1C=[C]OC=C1 + [H]; 475.1

FC(F)C1C=COC=C1

C-F: [F] + F[CH]C1C=COC=C1; 510.8
C-C: F[CH]F + [CH]1C=COC=C1; 294.3
C-H: F[C](F)C1C=COC=C1 + [H]; 429.4
C-H: FC(F)[C]1C=COC=C1 + [H]; 317.3
C-H: FC(F)C1[C]=COC=C1 + [H]; 478.6
C-H: FC(F)C1C=[C]OC=C1 + [H]; 477.1

NC(=O)C1C=COC=C1

C-N: [NH2] + O=[C]C1C=COC=C1; 415.1
C-C: N[C]=O + [CH]1C=COC=C1; 257.5
N-H: [NH]C(=O)C1C=COC=C1 + [H]; 475.7
C-H: NC(=O)[C]1C=COC=C1 + [H]; 291.8
C-H: NC(=O)C1[C]=COC=C1 + [H]; 474.1
C-H: NC(=O)C1C=[C]OC=C1 + [H]; 474.4

NCC1C=COC=C1

C-N: [NH2] + [CH2]C1C=COC=C1; 367.4
C-C: [CH2]N + [CH]1C=COC=C1; 243.7
N-H: [NH]CC1C=COC=C1 + [H]; 421.2
C-H: N[CH]C1C=COC=C1 + [H]; 388.3
C-H: NC[C]1C=COC=C1 + [H]; 316.2
C-H: NCC1[C]=COC=C1 + [H]; 473.0
C-H: NCC1C=[C]OC=C1 + [H]; 474.3

O=C(O)C1C=COC=C1

C-O: O=[C]C1C=COC=C1 + [OH]; 453.5
C-C: O=[C]O + [CH]1C=COC=C1; 274.0
C-H: O=C(O)[C]1C=COC=C1 + [H]; 276.4
C-H: O=C(O)C1[C]=COC=C1 + [H]; 479.6
C-H: O=C(O)C1C=[C]OC=C1 + [H]; 476.7

O=CC1C=COC=C1

C-C: [CH]=O + [CH]1C=COC=C1; 239.1
C-H: O=[C]C1C=COC=C1 + [H]; 373.3
C-H: O=C[C]1C=COC=C1 + [H]; 269.2
C-H: O=CC1[C]=COC=C1 + [H]; 476.2
C-H: O=CC1C=[C]OC=C1 + [H]; 476.0

O=[N+]([O-])C1C=COC=C1

C-H: O=[N+]([O-])[C]1C=COC=C1 + [H]; 295.9
C-H: O=[N+]([O-])C1[C]=COC=C1 + [H]; 480.9
C-H: O=[N+]([O-])C1C=[C]OC=C1 + [H]; 479.0
C-N: O=[N+][O-] + [CH]1C=COC=C1; 153.5

OCC1C=COC=C1

C-O: [OH] + [CH2]C1C=COC=C1; 400.3
C-C: [CH2]O + [CH]1C=COC=C1; 258.7
O-H: [O]CC1C=COC=C1 + [H]; 441.3
C-H: O[CH]C1C=COC=C1 + [H]; 396.0
C-H: OC[C]1C=COC=C1 + [H]; 313.0
C-H: OCC1[C]=COC=C1 + [H]; 474.6
C-H: OCC1C=[C]OC=C1 + [H]; 477.0